## Calculated isomers (gas phase, 298.15 K)

### C10H9FO3 (±1 kJ/mol)

isomer: enthalpy above the lowest of these (kJ/mol)
- O=C(F)/C=C/[C@@H](O)Oc1ccccc1: 0
- O=C(F)/C=C\[C@@H](O)Oc1ccccc1: 10

### C5H4N4O3 (±2 kJ/mol)

- NC(=O)c1ccnc([N+](=O)[O-])n1: 0
- O=C(O)c1ncc(/C=N/O)nn1: 10
- NC(=O)c1cnc([N+](=O)[O-])cn1: 15
- NC(=O)c1cnc([N+](=O)[O-])nc1: 24
- NC(=O)c1ccc([N+](=O)[O-])nn1: 87
- O=C(O)CC#CNc1nnon1: 172

### C11H16N2O (±3 kJ/mol)

- NC[C@@H](CC(N)=O)Cc1ccccc1: 0
- NC[C@@H](CCc1ccccc1)C(N)=O: 6
- NCC[C@@H](CC=O)c1ccc(N)cc1: 93
- CN(C)C[C@@H](C=O)c1ccc(N)cc1: 139
- CN(C)[C@@H](CC=O)Cc1ccncc1: 163

### C5H10N2O2 (±1.7 kJ/mol)

- CCNC(=O)NC(C)=O: 0
- C=CCNC(=O)[C@@H](N)O: 143
- C=C[C@@H](N)C(=O)OCN: 173
- C=CCOC(=O)C(N)N: 184
- NCC(=O)NC[C@@H]1CO1: 219